**Bonds broken and formed (calculated, gas phase, 298.15 K, bond dissociation enthalpies in kJ/mol, ±1.9 kJ/mol)**

NCC1=NCCO1 + Br (hydrogen bromide) → NBr + CC1=NCCO1: ΔH 77.7 kJ/mol
  broken: N-C in NCC1=NCCO1 327.4, Br-H in Br (hydrogen bromide) 364.7
  formed: N-Br in NBr 217.8, C-H in CC1=NCCO1 396.6